Conformers, calculated (isolated molecules, atoms numbered as in the SMILES, hydrogens last, machine-learned potential, ±0.1 kcal/mol)

COCC(C)(C)C1CC1

conformer	shape	relative energy (kcal/mol)
1	C1-O2-C3-C4 180°; O2-C3-C4-C5 -60°; C3-C4-C7-C8 -158°	0.00
2	C1-O2-C3-C4 179°; O2-C3-C4-C5 176°; C3-C4-C7-C8 -87°	0.07
3	C1-O2-C3-C4 -179°; O2-C3-C4-C5 -57°; C3-C4-C7-C8 -88°	0.68
4	C1-O2-C3-C4 -179°; O2-C3-C4-C5 49°; C3-C4-C7-C8 28°	1.15

COCC(C)(C)CN

conformer	shape	relative energy (kcal/mol)
1	C1-O2-C3-C4 -177°; O2-C3-C4-C5 -57°; C3-C4-C7-N8 62°; C4-C7-N8-H22 -163°	0.00
2	C1-O2-C3-C4 -179°; O2-C3-C4-C5 180°; C3-C4-C7-N8 72°; C4-C7-N8-H22 70°; hydrogen bond N8-H···O2 2.21 Å	0.34
3	C1-O2-C3-C4 -177°; O2-C3-C4-C5 60°; C3-C4-C7-N8 -61°; C4-C7-N8-H22 -74°	0.54
4	C1-O2-C3-C4 178°; O2-C3-C4-C5 179°; C3-C4-C7-N8 176°; C4-C7-N8-H22 -79°	0.65
5	C1-O2-C3-C4 -180°; O2-C3-C4-C5 -61°; C3-C4-C7-N8 180°; C4-C7-N8-H22 59°	0.91

COCC(C)(C)Cl

conformer	shape	relative energy (kcal/mol)
1	C1-O2-C3-C4 -180°; O2-C3-C4-C5 63°	0.00
2	C1-O2-C3-C4 -177°; O2-C3-C4-C5 -51°	1.33
3	C1-O2-C3-C4 -85°; O2-C3-C4-C5 -42°	2.41

COCC(C)(C)N(C)C

conformer	shape	relative energy (kcal/mol)
1	C1-O2-C3-C4 179°; O2-C3-C4-C5 -55°; C3-C4-N7-C8 -161°	0.00
2	C1-O2-C3-C4 180°; O2-C3-C4-C5 -179°; C3-C4-N7-C8 -46°	0.16
3	C1-O2-C3-C4 -180°; O2-C3-C4-C5 -59°; C3-C4-N7-C8 65°	0.71
4	C1-O2-C3-C4 179°; O2-C3-C4-C5 160°; C3-C4-N7-C8 51°	0.80

COCC(C)(C)NC(C)=O

conformer	shape	relative energy (kcal/mol)
1	C1-O2-C3-C4 -179°; O2-C3-C4-C5 172°; C3-C4-N7-C8 177°; C4-N7-C8-C9 172°	0.00
2	C1-O2-C3-C4 -179°; O2-C3-C4-C5 66°; C3-C4-N7-C8 -178°; C4-N7-C8-C9 -170°	0.01
3	C1-O2-C3-C4 175°; O2-C3-C4-C5 59°; C3-C4-N7-C8 -56°; C4-N7-C8-C9 170°	0.48
4	C1-O2-C3-C4 176°; O2-C3-C4-C5 61°; C3-C4-N7-C8 -55°; C4-N7-C8-C9 168°	0.52
5	C1-O2-C3-C4 175°; O2-C3-C4-C5 -63°; C3-C4-N7-C8 64°; C4-N7-C8-C9 176°	1.20

COCC(C)(C)S

conformer	shape	relative energy (kcal/mol)
1	C1-O2-C3-C4 178°; O2-C3-C4-C5 58°; C3-C4-S7-H19 54°	0.00
2	C1-O2-C3-C4 179°; O2-C3-C4-C5 -63°; C3-C4-S7-H19 -67°	0.15
3	C1-O2-C3-C4 -176°; O2-C3-C4-C5 178°; C3-C4-S7-H19 159°	1.64